Distorted molecules: calculated positions (Å) and forces (eV/Å, ±0.009); atoms in the order of the SMILES, hydrogens last

COCCC[C@@H](Cl)OC(C)=O:

Energy above the relaxed shape: 9.623 eV

atom,x (Å),y (Å),z (Å),Fx (eV/Å),Fy (eV/Å),Fz (eV/Å)
C1,2.545,-1.998,-1.362,-10.807,0.067,5.667
O2,2.130,-0.939,-0.322,2.921,-0.377,-1.836
C3,1.814,-1.398,0.945,-6.367,-3.159,-4.548
C4,1.281,-0.398,1.869,8.178,3.126,-7.039
C5,0.467,0.526,1.051,4.214,9.960,4.754
C6,-0.714,0.157,0.526,-7.222,-1.789,-3.762
Cl7,-1.965,-0.709,1.666,1.524,0.800,-0.745
O8,-1.528,1.362,0.016,4.138,0.402,4.886
C9,-2.275,1.241,-0.943,-5.723,-6.730,-8.481
C10,-3.210,2.400,-1.414,2.267,-0.455,7.669
O11,-2.417,0.081,-1.704,1.247,5.554,3.975
H12,2.851,-1.580,-2.126,3.337,4.827,-6.861
H13,3.108,-2.773,-1.112,2.175,-3.195,2.009
H14,1.324,-2.381,-1.834,3.579,0.492,1.708
H15,2.210,-2.272,1.183,3.311,-2.889,1.996
H16,0.775,-2.255,0.493,1.120,1.884,1.517
H17,0.735,-0.652,2.575,-4.171,-3.141,6.716
H18,2.342,0.049,2.136,-2.511,0.230,0.423
H19,0.074,1.378,1.976,0.907,-2.021,-2.228
H20,1.085,1.477,0.429,-1.750,-3.451,1.098
H21,-0.723,-0.467,-0.352,0.055,-0.516,-0.105
H22,-3.653,2.074,-2.261,-1.689,-0.088,-2.385
H23,-2.496,3.135,-1.287,1.640,2.412,-1.955
H24,-3.698,2.875,-0.403,-0.376,-1.946,-2.470

O=C(O)CNC(=O)N[C@@H]1CO1:

Energy above the relaxed shape: 0.532 eV

atom,x (Å),y (Å),z (Å),Fx (eV/Å),Fy (eV/Å),Fz (eV/Å)
O1,2.416,3.099,0.214,0.566,3.076,1.330
C2,2.212,2.011,-0.144,-0.529,-2.874,-1.500
O3,2.293,1.676,-1.441,-0.021,0.112,0.090
C4,1.862,0.865,0.798,-0.068,-1.124,-0.164
N5,0.566,0.188,0.505,1.774,3.217,2.940
C6,0.467,-0.581,-0.523,-1.927,-2.893,-2.679
O7,1.379,-0.839,-1.317,-0.491,0.090,0.321
N8,-0.838,-1.172,-0.663,4.533,0.942,-3.076
C9,-1.679,-1.209,0.367,-3.555,-0.762,1.584
C10,-3.132,-0.982,0.062,0.708,-0.511,1.417
O11,-2.350,0.013,0.713,0.265,0.161,0.064
H12,2.084,0.731,-1.546,0.019,-0.264,-0.087
H13,2.643,0.082,0.741,-0.314,0.491,-0.019
H14,1.839,1.260,1.804,-0.166,-0.002,0.102
H15,-0.219,0.665,0.918,-0.374,-0.430,-0.239
H16,-0.886,-1.751,-1.499,-0.349,0.226,0.612
H17,-1.407,-1.842,1.212,-0.190,0.379,0.125
H18,-3.878,-1.439,0.709,0.143,0.033,-0.191
H19,-3.433,-0.757,-0.934,-0.029,0.134,-0.628

O=[N+]([O-])c1ccc(-c2ccnc(C(F)F)n2)cc1:

Energy above the relaxed shape: 0.382 eV

atom,x (Å),y (Å),z (Å),Fx (eV/Å),Fy (eV/Å),Fz (eV/Å)
O1,2.886,1.705,-4.303,0.002,0.000,0.027
N2,3.079,1.769,-3.097,-0.016,0.000,-0.043
O3,4.058,2.275,-2.571,0.010,0.003,0.009
C4,2.055,1.193,-2.215,0.005,-0.002,0.012
C5,2.248,1.241,-0.844,-0.027,-0.001,-0.015
C6,1.277,0.694,-0.019,0.009,-0.003,-0.009
C7,0.130,0.106,-0.560,0.019,0.003,0.000
C8,-0.880,-0.477,0.354,-0.036,-0.031,0.152
C9,-2.049,-1.099,-0.090,1.494,0.560,6.316
C10,-2.905,-1.613,0.866,0.068,0.021,0.088
N11,-2.653,-1.531,2.177,-0.021,0.003,0.027
C12,-1.518,-0.916,2.490,-0.005,-0.020,-0.028
C13,-1.213,-0.810,3.965,0.008,0.000,-0.013
F14,-0.029,-1.406,4.235,0.004,-0.004,0.001
F15,-1.101,0.491,4.319,-0.001,0.013,0.007
N16,-0.624,-0.390,1.664,0.029,0.023,-0.027
C17,-0.032,0.076,-1.948,-0.013,0.005,0.032
C18,0.929,0.621,-2.786,0.011,-0.002,-0.009
H19,3.139,1.698,-0.444,0.006,0.000,0.004
H20,1.396,0.712,1.053,-0.002,0.001,0.006
H21,-2.264,-1.179,-1.012,-1.494,-0.549,-6.550
H22,-3.823,-2.109,0.582,-0.001,0.005,-0.002
H23,-1.991,-1.276,4.564,-0.016,-0.006,0.012
H24,-0.908,-0.369,-2.394,-0.030,-0.021,0.001
H25,0.822,0.606,-3.859,0.000,0.003,0.003